# Electron affinities of radicals (computed, isolated molecules, 298.15 K, machine-learned potential, ±0.5 kcal/mol)

radical                     anion                        electron affinity (kcal/mol)
CC(=O)[CH]C(=O)OC(C)=O      CC(=O)[CH-]C(=O)OC(C)=O      76.7
[CH2]C(=O)OC(=O)CC(C)=O     [CH2-]C(=O)OC(=O)CC(C)=O     63.6
[CH2]S(=O)(=O)C1CCN(C=O)C1  [CH2-]S(=O)(=O)C1CCN(C=O)C1  61.5
CS(=O)(=O)[C]1CCN(C=O)C1    CS(=O)(=O)[C-]1CCN(C=O)C1    54.9